Tautomers (calculated, isolated molecules, 298.15 K, ±0.3 to 0.7 kcal/mol)

tautomer A	tautomer B	ΔH (A to B) (kcal/mol)	ΔG (A to B) (kcal/mol)
O=C(O)CC(=O)Nc1cccc(C(F)(F)F)c1	O=C(C=C(O)O)Nc1cccc(C(F)(F)F)c1	9.1	10.0
O=C(O)CC(=O)Nc1cccc(C(F)(F)F)c1	OC(O)=CC(O)=Nc1cccc(C(F)(F)F)c1	21.2	22.2
O=C(O)CC(=O)Nc1cccc(C(F)(F)F)c1	O=C(O)C=C(O)Nc1cccc(C(F)(F)F)c1	8.2	9.2
O=C(O)CC(=O)Nc1cccc(C(F)(F)F)c1	O=C(O)CC(O)=Nc1cccc(C(F)(F)F)c1	12.2	12.5
NC(=O)COC(=O)OCC(N)=O	NC(=O)COC(=O)OC=C(N)O	25.7	24.4
NC(=O)COC(=O)OCC(N)=O	NC(O)=COC(=O)OC=C(N)O	51.1	50.0
NC(=O)COC(=O)OCC(N)=O	N=C(O)COC(=O)OC=C(N)O	38.5	38.4
NC(=O)COC(=O)OCC(N)=O	N=C(O)COC(=O)OCC(=N)O	25.1	24.9
CC(=O)NC(C)O	CC(O)=NC(C)O	13.5	14.2
CC(=O)NC(C)O	C=C(O)NC(C)O	27.0	27.5